**Computed reaction thermochemistry (isolated molecules, 298.15 K, ±0.03 eV)**

| reaction | type | reaction enthalpy (eV) | Gibbs energy of reaction (eV) |
| --- | --- | --- | --- |
| CC(=O)NCN=CCC=O + chlorine, ClCl -> CC(=O)NC(Cl)N=CCC=O + hydrogen chloride, Cl | chlorination of a saturated carbon | -1.278 | -1.254 |
| O=C(O)c1nc(C(F)(F)F)co1 + chlorine, ClCl -> O=C(O)c1nc(C(F)(F)F)c(Cl)o1 + hydrogen chloride, Cl | chlorination of the aromatic ring | -0.966 | -0.942 |
| C=CCC=CCOC=C + 1,3-butadiene, C=CC=C -> C=COCC=CCC1CC=CCC1 | Diels-Alder reaction with 1,3-butadiene | -1.746 | -1.086 |
| CC(=O)OC1CC(C2CC2)OC1=O + methane, C -> ethane, CC + O=COC1CC(C2CC2)OC1=O | exchange of groups with methane | 0.456 | 0.445 |
| C=CCCCCC(=O)OC + hydrogen bromide, Br -> COC(=O)CCCCCCBr | addition of hydrogen bromide to the C=C bond | -0.750 | -0.263 |
| N#CC(N)Cc1ccc(Cl)cc1 + chlorine, ClCl -> N#CC(N)(Cl)Cc1ccc(Cl)cc1 + hydrogen chloride, Cl | chlorination of a saturated carbon | -1.260 | -1.217 |